## Reaction enthalpies from bond strengths, calculated (isolated molecules, 298.15 K, bond dissociation enthalpies in kcal/mol, machine-learned potential, ±0.5 kcal/mol)

O=C(O)CNC(=O)OCF + methane (C) → CNC(=O)OCF + acetic acid (CC(=O)O): ΔH 2.7 kcal/mol
  broken: N-C in O=C(O)CNC(=O)OCF 93.2, C-H in methane (C) 104.7
  formed: N-C in CNC(=O)OCF 96.6, C-H in acetic acid (CC(=O)O) 98.6

CC(=O)OCC(=O)OC[N+](=O)[O-] + water (O) → acetic acid (CC(=O)O) + O=C(CO)OC[N+](=O)[O-]: ΔH 2.2 kcal/mol
  broken: C-O in CC(=O)OCC(=O)OC[N+](=O)[O-] 102.3, O-H in water (O) 118.6
  formed: C-O in acetic acid (CC(=O)O) 109.3, O-H in O=C(CO)OC[N+](=O)[O-] 109.4

NCOCCl + hydrogen bromide (Br) → NCOCBr + hydrogen chloride (Cl): ΔH -1.8 kcal/mol
  broken: C-Cl in NCOCCl 83.1, Br-H in hydrogen bromide (Br) 87.2
  formed: C-Br in NCOCBr 69.1, Cl-H in hydrogen chloride (Cl) 103.0